**Acidities of OC(=CC1CCC1)Cc1ccc(F)cc1, computed (gas phase, 298.15 K, machine-learned potential, ±3 kJ/mol)**

ion formed: atom | deprotonation enthalpy (kJ/mol)
[O-]C(=CC1CCC1)Cc1ccc(F)cc1: O | 1447.5